Distorted molecules: calculated positions (Å) and forces (kcal/mol/Å, ±0.2); atoms in the order of the SMILES, hydrogens last

C=C(C)[C@@H](O)C(=O)Cc1ccc(C(F)(F)F)cc1

Energy above the relaxed shape: 10.4 kcal/mol

atom x y z Fx Fy Fz
C1 0.274 -2.599 1.242 -24.1 25.2 -36.5
C2 -1.029 -2.245 1.171 26.4 -19.7 13.2
C3 -2.017 -2.643 2.237 2.9 -13.4 -7.7
C4 -1.546 -1.481 -0.005 -26.9 -5.8 11.1
O5 -2.610 -2.200 -0.600 7.8 3.4 -1.2
C6 -2.081 -0.105 0.444 85.2 -21.8 -0.8
O7 -3.182 0.228 0.224 -76.5 15.4 -13.4
C8 -1.074 0.806 1.085 15.8 5.1 34.4
C9 0.091 1.182 0.177 -69.9 8.2 -10.6
C10 -0.213 1.886 -0.989 23.2 2.7 -10.7
C11 0.803 2.216 -1.909 -10.2 14.1 12.2
C12 2.115 1.901 -1.592 -13.2 -29.6 19.0
C13 3.224 2.255 -2.523 24.9 18.1 33.6
F14 3.929 3.312 -2.025 -8.9 1.2 -2.9
F15 2.819 2.596 -3.718 -8.0 1.3 -18.9
F16 4.138 1.298 -2.626 -0.2 -16.2 -6.9
C17 2.361 1.151 -0.406 55.7 16.5 -39.0
C18 1.357 0.799 0.438 27.8 -20.5 33.2
H19 0.599 -3.155 2.078 15.1 -11.2 13.9
H20 0.947 -2.316 0.403 -7.9 -8.7 21.2
H21 -1.569 -3.169 3.089 1.7 -0.3 -11.2
H22 -2.830 -3.247 1.805 7.9 4.0 3.9
H23 -2.462 -1.767 2.648 -13.8 19.4 7.9
H24 -0.742 -1.335 -0.707 7.6 4.5 -8.7
H25 -3.346 -1.580 -0.599 -7.2 1.1 -2.5
H26 -0.674 0.309 2.009 -6.4 6.8 -18.6
H27 -1.624 1.688 1.433 4.1 -1.0 -5.2
H28 -1.221 2.198 -1.176 -8.7 0.7 -2.5
H29 0.589 2.828 -2.787 -1.2 -9.1 5.1
H30 3.411 0.861 -0.192 -20.6 4.9 -2.8
H31 1.586 0.225 1.342 -2.4 4.8 -8.8

C=C(C)[SiH2]OCNC(C)=O

Energy above the relaxed shape: 82.5 kcal/mol

atom x y z Fx Fy Fz
C1 -0.053 -0.672 3.373 -59.0 116.2 -126.8
C2 -0.742 0.071 2.268 135.2 -46.8 100.7
C3 -1.801 -0.556 1.571 -38.3 0.3 -71.0
Si4 0.197 1.590 1.672 -18.9 -55.7 -60.3
O5 0.705 1.307 -0.002 -118.3 163.4 99.8
C6 1.415 0.413 -0.484 101.3 -200.1 24.8
N7 1.184 0.152 -1.910 40.5 32.9 45.4
C8 0.179 -0.586 -2.377 -78.4 -72.4 78.2
C9 -0.046 -0.465 -3.782 -1.5 -59.9 -63.3
O10 -0.659 -1.326 -1.678 84.6 67.8 -46.6
H11 0.727 -0.226 3.885 36.1 18.2 18.2
H12 -0.485 -1.483 3.772 -33.9 -69.6 27.1
H13 -1.614 -1.024 0.556 10.0 37.3 8.5
H14 -2.136 -1.446 1.958 -23.3 -42.7 48.4
H15 -2.618 0.161 1.523 -9.3 -5.3 -11.3
H16 -0.737 2.661 1.705 -8.4 23.8 -9.6
H17 1.318 1.822 2.478 29.8 6.5 18.3
H18 1.056 -0.672 0.105 33.6 50.0 -42.6
H19 2.596 0.575 -0.165 -55.6 -13.9 -36.6
H20 1.673 0.844 -2.474 -13.0 -15.7 -8.8
H21 -0.552 -1.387 -4.208 18.0 25.6 14.3
H22 0.781 -0.168 -4.403 17.4 -6.2 -0.5
H23 -0.698 0.311 -3.913 -48.6 46.2 -6.5